Conformers (computed, isolated molecules, atoms numbered as in the SMILES, hydrogens last, ±0.1 kcal/mol)

O=C1NC(=O)[C@@H](CCO)[C@H]1[C@@H]1CO1:

| conformer | shape | energy above the lowest (kcal/mol) |
| --- | --- | --- |
| 1 | C4-C6-C7-C8 -155°; C6-C7-C8-O9 -58°; C7-C8-O9-H20 179°; C6-C10-C11-C12 138° | 0.00 |
| 2 | C4-C6-C7-C8 -67°; C6-C7-C8-O9 84°; C7-C8-O9-H20 -57°; C6-C10-C11-C12 141°; hydrogen bond O9-H···O5 1.87 Å | 0.19 |
| 3 | C4-C6-C7-C8 38°; C6-C7-C8-O9 47°; C7-C8-O9-H20 56°; C6-C10-C11-C12 147°; hydrogen bond O9-H···O13 1.87 Å | 0.55 |
| 4 | C4-C6-C7-C8 -72°; C6-C7-C8-O9 -62°; C7-C8-O9-H20 169°; C6-C10-C11-C12 139° | 0.87 |

O=C1NC(=O)[C@@H](CCO)[C@H]1[C@H]1CO1:

| conformer | shape | energy above the lowest (kcal/mol) |
| --- | --- | --- |
| 1 | C4-C6-C7-C8 -155°; C6-C7-C8-O9 -49°; C7-C8-O9-H20 -52°; C6-C10-C11-C12 -152°; hydrogen bond O9-H···O13 1.96 Å | 0.00 |
| 2 | C4-C6-C7-C8 -52°; C6-C7-C8-O9 -45°; C7-C8-O9-H20 84°; C6-C10-C11-C12 -142°; hydrogen bond O9-H···O5 2.16 Å | 1.67 |
| 3 | C4-C6-C7-C8 -92°; C6-C7-C8-O9 46°; C7-C8-O9-H20 32°; C6-C10-C11-C12 -156°; hydrogen bond O9-H···O5 2.00 Å | 2.15 |
| 4 | C4-C6-C7-C8 39°; C6-C7-C8-O9 55°; C7-C8-O9-H20 -173°; C6-C10-C11-C12 -142° | 2.31 |
| 5 | C4-C6-C7-C8 -75°; C6-C7-C8-O9 -61°; C7-C8-O9-H20 173°; C6-C10-C11-C12 -155° | 2.52 |

O=C1NC(=O)[C@@H](CCl)[C@@H]1[C@@H]1CO1:

| conformer | shape | energy above the lowest (kcal/mol) |
| --- | --- | --- |
| 1 | C4-C6-C7-Cl8 -178°; C6-C9-C10-C11 35° | 0.00 |
| 2 | C4-C6-C7-Cl8 63°; C6-C9-C10-C11 141° | 0.10 |

O=C1NC(=O)[C@@H](F)[C@H]1[C@@H]1CO1:

| conformer | shape | energy above the lowest (kcal/mol) |
| --- | --- | --- |
| 1 | C6-C8-C9-C10 148° | 0.00 |
| 2 | C6-C8-C9-C10 -79° | 2.17 |
| 3 | C6-C8-C9-C10 -29° | 2.85 |

O=C1NC(=O)[C@@H](OC(F)(F)F)[C@@H]1[C@H]1CO1:

| conformer | shape | energy above the lowest (kcal/mol) |
| --- | --- | --- |
| 1 | C4-C6-O7-C8 -147°; C6-O7-C8-F9 -178°; C6-C12-C13-C14 -139° | 0.00 |
| 2 | C4-C6-O7-C8 -121°; C6-O7-C8-F9 -180°; C6-C12-C13-C14 -138° | 0.05 |
| 3 | C4-C6-O7-C8 -156°; C6-O7-C8-F9 58°; C6-C12-C13-C14 -38° | 1.54 |
| 4 | C4-C6-O7-C8 -77°; C6-O7-C8-F9 -154°; C6-C12-C13-C14 -140° | 1.96 |
| 5 | C4-C6-O7-C8 -116°; C6-O7-C8-F9 -62°; C6-C12-C13-C14 -33° | 2.01 |

O=C1NC(=O)[C@@H](OC(F)(F)F)[C@H]1[C@H]1CO1:

| conformer | shape | energy above the lowest (kcal/mol) |
| --- | --- | --- |
| 1 | C4-C6-O7-C8 -119°; C6-O7-C8-F9 -60°; C6-C12-C13-C14 -152° | 0.00 |
| 2 | C4-C6-O7-C8 -145°; C6-O7-C8-F9 -176°; C6-C12-C13-C14 95° | 1.48 |